Molecules relaxed and distorted: computed positions (Å); atoms in the order of the SMILES, hydrogens last

C/N=C/Oc1ccccc1

Relaxed:
19
positions
C 1.950 -2.266 -1.524
N 1.006 -1.423 -0.817
C 0.001 -1.998 -0.329
O -0.976 -1.363 0.359
C -0.841 0.016 0.504
C -0.239 0.516 1.645
C -0.174 1.894 1.825
C -0.705 2.751 0.867
C -1.307 2.228 -0.274
C -1.377 0.853 -0.462
H 2.928 -2.179 -1.056
H 1.661 -3.322 -1.542
H 2.046 -1.913 -2.549
H -0.220 -3.063 -0.388
H 0.168 -0.167 2.375
H 0.293 2.296 2.712
H -0.653 3.820 1.010
H -1.722 2.891 -1.019
H -1.839 0.427 -1.340

2.542 eV higher:
19
positions
C 1.817 -2.182 -1.654
N 1.016 -1.432 -0.797
C -0.029 -1.962 -0.377
O -0.949 -1.357 0.506
C -0.839 0.052 0.591
C -0.153 0.552 1.699
C -0.198 1.921 1.782
C -0.670 2.809 0.849
C -1.335 2.231 -0.335
C -1.384 0.829 -0.531
H 2.915 -2.179 -1.043
H 1.607 -3.346 -1.574
H 2.033 -1.853 -2.597
H -0.237 -3.206 -0.355
H 0.222 -0.229 2.471
H 0.233 2.323 2.707
H -0.617 3.855 1.133
H -1.755 3.120 -1.027
H -1.764 0.377 -1.303

C=CC/C=C\CF

Relaxed:
16
positions
C 1.016 -2.032 -0.418
C 1.669 -0.951 0.007
C 1.160 0.463 -0.070
C -0.087 0.622 -0.884
C -1.329 0.796 -0.428
C -1.733 0.848 1.004
F -2.335 2.077 1.275
H 1.451 -3.015 -0.323
H 0.035 -1.959 -0.866
H 2.650 -1.070 0.453
H 1.943 1.086 -0.509
H 1.018 0.842 0.944
H 0.049 0.567 -1.958
H -2.139 0.905 -1.139
H -0.892 0.738 1.683
H -2.474 0.080 1.228

0.208 eV higher:
16
positions
C 1.024 -2.051 -0.416
C 1.647 -0.985 -0.025
C 1.167 0.455 -0.080
C -0.095 0.596 -0.874
C -1.298 0.828 -0.438
C -1.735 0.871 0.992
F -2.332 2.050 1.272
H 1.486 -2.994 -0.353
H 0.026 -1.961 -0.903
H 2.646 -1.081 0.431
H 1.937 1.114 -0.525
H 1.020 0.837 0.924
H 0.029 0.566 -1.940
H -2.110 0.936 -1.144
H -0.898 0.735 1.674
H -2.484 0.091 1.236

C#CCC[C@H](Cl)OC

0.114 eV higher:
17
positions
C 0.737 -2.877 0.104
C 1.187 -1.775 0.167
C 1.706 -0.430 0.223
C 1.119 0.475 -0.805
C -0.423 0.581 -0.643
Cl -1.115 1.586 -2.027
O -0.663 1.194 0.549
C -2.035 1.107 0.976
H 0.325 -3.855 0.097
H 1.551 0.010 1.212
H 2.804 -0.446 0.079
H 1.308 0.088 -1.818
H 1.535 1.502 -0.759
H -0.941 -0.374 -0.735
H -2.060 1.487 1.996
H -2.372 0.077 0.966
H -2.653 1.706 0.320

Relaxed:
17
positions
C 0.731 -2.895 0.130
C 1.194 -1.784 0.195
C 1.720 -0.419 0.238
C 1.086 0.482 -0.824
C -0.407 0.596 -0.636
Cl -1.090 1.605 -1.991
O -0.663 1.168 0.587
C -2.027 1.102 0.974
H 0.336 -3.879 0.084
H 1.543 0.003 1.226
H 2.799 -0.448 0.084
H 1.281 0.087 -1.819
H 1.514 1.482 -0.762
H -0.912 -0.366 -0.742
H -2.080 1.487 1.987
H -2.380 0.069 0.954
H -2.644 1.710 0.313

COC(=O)/C=N\C(=O)Cc1ccc(OC)cc1

2.928 eV higher:
30
positions
C -4.106 -0.792 -1.415
O -2.958 -1.545 -0.958
C -2.386 -1.138 0.138
O -2.656 -0.153 0.820
C -1.333 -2.019 0.479
N -0.638 -2.009 1.564
C -0.895 -1.017 2.557
O -1.779 -1.303 3.483
C -0.133 0.250 2.602
C 0.654 0.530 1.320
C 0.066 1.435 0.438
C 0.761 1.779 -0.731
C 1.963 1.135 -1.020
O 2.616 1.538 -2.255
C 3.774 0.945 -2.525
C 2.580 0.233 -0.149
C 1.792 -0.150 1.122
H -4.535 -1.206 -2.139
H -3.756 0.242 -1.666
H -4.926 -0.696 -0.562
H -1.025 -2.807 -0.304
H -0.774 0.981 2.961
H 0.543 0.007 3.459
H -0.874 1.813 0.702
H 0.312 2.421 -1.408
H 4.075 1.281 -3.440
H 3.695 -0.151 -2.527
H 4.489 1.220 -1.746
H 3.470 -0.146 -0.268
H 2.261 -0.704 1.808

Relaxed:
30
positions
C -4.133 -0.748 -1.390
O -3.038 -1.574 -0.968
C -2.408 -1.137 0.122
O -2.682 -0.134 0.728
C -1.288 -2.067 0.492
N -0.653 -1.980 1.581
C -0.976 -1.051 2.595
O -1.772 -1.328 3.455
C -0.109 0.196 2.636
C 0.616 0.542 1.367
C 0.057 1.422 0.436
C 0.709 1.720 -0.748
C 1.946 1.140 -1.032
O 2.509 1.493 -2.218
C 3.774 0.936 -2.515
C 2.523 0.265 -0.115
C 1.852 -0.022 1.072
H -4.555 -1.244 -2.255
H -3.771 0.244 -1.649
H -4.865 -0.666 -0.591
H -1.026 -2.835 -0.227
H -0.774 1.000 2.948
H 0.600 0.036 3.451
H -0.904 1.873 0.644
H 0.283 2.406 -1.466
H 4.054 1.332 -3.487
H 3.725 -0.153 -2.567
H 4.518 1.230 -1.774
H 3.481 -0.192 -0.305
H 2.306 -0.707 1.777